A relaxed molecule: calculated positions (Å); atoms in no particular order

atom x y z
H1 -2.61 0.56 -1.66
C2 0.39 0.26 0.44
H3 -2.52 -0.31 -0.11
H4 3.09 -2.21 0.64
O5 1.69 -0.89 -1.55
C6 2.17 -1.70 0.91
H7 -0.14 1.12 -1.46
S8 -1.75 1.98 0.09
H9 -3.79 0.89 -0.38
H10 1.32 -2.36 0.79
H11 2.23 -1.32 1.94
C12 -2.75 0.64 -0.58
S13 1.98 -0.31 -0.22
H14 0.54 0.56 1.47
H15 -0.28 -0.60 0.39
C16 -0.11 1.41 -0.41
H17 0.55 2.27 -0.31

SMILES: CSCC[S@@](C)=O